**Geometry, calculated (isolated molecules, Å, at the energy minimum)**

COC(=O)C[C@H](C)C(C)=O, C7H12O3

22
COC(=O)C[C@H](C)C(C)=O
H 1.31 0.14 1.02
H -1.19 0.85 2.62
H 1.76 2.04 -0.71
H 0.73 3.46 -0.41
C -0.54 -0.83 0.55
C -0.14 -1.16 -0.86
H 0.43 1.49 2.93
H 1.66 2.70 0.91
H 0.10 -0.23 3.17
O -0.87 -2.15 -1.37
O -1.18 1.82 -0.13
C 1.09 2.53 0.00
O 0.74 -0.60 -1.48
H 0.49 -2.84 -2.78
H -1.23 -3.31 -2.98
H -0.69 -1.65 -3.38
C -0.06 1.60 0.27
H -0.39 -1.72 1.16
H -1.61 -0.61 0.55
C -0.55 -2.51 -2.72
C -0.13 0.64 2.54
C 0.24 0.35 1.09

Rotational constants (GHz): 2.303, 0.802, 0.701

OCC/C=C/OCB(O)O, C5H11BO4

21
OCC/C=C/OCB(O)O
C 1.40 -0.21 -1.42
O -3.31 -0.45 2.96
H -0.82 -0.83 -0.33
H -2.06 -1.68 1.86
H 4.05 -0.89 -3.36
C -2.11 -0.66 2.23
H -1.24 -0.48 2.86
H 1.43 -1.06 -0.72
C -2.11 0.31 1.06
H -0.05 2.01 0.56
C -0.91 0.11 0.18
H 0.57 -0.40 -2.11
H -2.13 1.33 1.45
H -3.03 0.16 0.50
O 3.21 -1.08 -2.94
H -3.33 -1.05 3.70
C 0.03 1.05 0.05
O 1.16 1.00 -0.69
O 3.47 1.11 -2.11
B 2.76 -0.04 -2.19
H 3.02 1.74 -1.55

Rotational constants (GHz): 4.473, 0.371, 0.353

OCC/C=C\OCB(O)O, C5H11BO4

21
OCC/C=C\OCB(O)O
H -3.00 0.54 0.21
H -1.37 1.80 -1.07
C 1.17 1.58 -0.93
O -0.33 -1.88 0.03
H 4.12 0.21 -1.72
H -0.62 -0.04 2.06
B 2.34 0.51 -1.04
C -1.26 -1.86 1.11
O 3.48 0.92 -1.67
C -1.96 0.46 0.48
H -2.19 -2.34 0.80
H 1.54 2.57 -0.66
C -1.08 1.17 -0.24
H -2.30 -0.48 2.38
H -0.81 -2.46 1.90
H 0.66 1.68 -1.89
C -1.53 -0.44 1.60
H -0.73 -1.36 -0.67
O 0.24 1.14 0.07
H 1.39 -0.99 -0.17
O 2.24 -0.75 -0.57

Rotational constants (GHz): 2.281, 0.776, 0.616

O=C(O)Cc1ccc(-c2ccc(F)cc2)cc1, C14H11FO2

28
O=C(O)Cc1ccc(-c2ccc(F)cc2)cc1
F 1.90 -4.93 3.00
C -0.88 0.58 -1.76
H 3.44 -2.93 2.49
C 0.78 0.86 0.44
O -1.73 4.71 -0.63
C 0.39 1.97 -0.29
H 0.73 2.96 0.01
C 1.52 -3.84 2.30
C 0.34 -0.42 0.08
C 2.44 -2.83 2.09
H -1.27 2.78 -3.14
C -0.88 3.07 -2.17
H 2.76 -0.93 1.18
H -0.04 3.75 -2.31
H -0.46 -4.59 2.01
C -1.94 3.81 -1.39
H 1.40 0.98 1.31
C -0.50 -0.54 -1.03
O -3.16 3.30 -1.62
C -0.15 -2.66 1.09
C 0.23 -3.78 1.81
H -0.83 -1.52 -1.35
C -0.44 1.85 -1.40
C 2.05 -1.72 1.37
H -1.16 -2.58 0.72
C 0.75 -1.61 0.85
H -3.77 3.79 -1.04
H -1.53 0.46 -2.62

Rotational constants (GHz): 1.701, 0.167, 0.161

CN(C)/C=C/Cc1ccccc1, C11H15N

27
CN(C)/C=C/Cc1ccccc1
H -4.35 -1.33 0.06
H -1.22 -1.54 2.16
H -2.72 -2.48 2.23
C 3.52 2.29 -0.39
C 4.14 1.04 -0.36
H 1.66 3.34 -0.50
H -1.78 -0.70 -1.39
N -2.28 -1.67 0.37
H -3.49 -2.16 -1.25
H -0.45 1.18 -1.69
C -1.65 -0.64 -0.31
H -0.45 2.35 -0.39
H -0.76 0.43 1.28
C -0.16 1.33 -0.65
H 1.38 -0.92 -0.53
C -2.25 -1.59 1.81
H -2.79 -0.71 2.19
H -3.85 -3.03 0.25
C -0.90 0.34 0.21
C 2.13 2.37 -0.48
H 3.84 -1.08 -0.39
H 5.22 0.97 -0.29
C 3.36 -0.11 -0.41
C 1.98 -0.02 -0.50
H 4.11 3.19 -0.35
C 1.35 1.22 -0.53
C -3.57 -2.06 -0.17

Rotational constants (GHz): 2.592, 0.371, 0.350

CN(C)/C=C\Cc1ccccc1, C11H15N

27
CN(C)/C=C\Cc1ccccc1
C 1.33 0.41 -0.74
C 1.11 3.01 2.03
H -1.10 -1.15 -2.73
C -0.26 3.04 2.30
H 2.67 2.16 0.83
H -0.53 -2.89 0.96
H 0.96 -2.62 0.04
H -2.04 -3.04 -2.24
H 1.79 3.64 2.59
H -0.56 -3.90 -1.79
H -2.18 2.24 1.77
H 0.12 -1.26 0.82
C 1.60 2.17 1.04
C -0.50 -1.06 -1.83
N -0.85 -2.00 -0.88
C -1.11 2.22 1.57
C 0.38 -0.04 -1.81
H -1.29 0.76 0.01
H -1.91 -3.78 -0.65
C -0.61 1.39 0.58
H 1.78 -0.44 -0.23
C -1.36 -3.25 -1.42
H 2.17 0.93 -1.22
C -0.02 -2.20 0.29
C 0.75 1.35 0.30
H -0.65 3.69 3.07
H 0.33 0.59 -2.69

Rotational constants (GHz): 2.092, 0.482, 0.446